Geometry of CO[C@@H]1[C@@H](Cl)N[C@H](NC(C)=O)c2cncnc2S[C@@H]1OC(F)(F)F, C12H14ClF3N4O3S (computed, gas phase, Å, at the energy minimum)

38
CO[C@@H]1[C@@H](Cl)N[C@H](NC(C)=O)c2cncnc2S[C@@H]1OC(F)(F)F
H 2.678 1.615 -3.155
H 3.718 0.411 -2.356
F 3.204 0.056 3.241
C -1.185 -3.399 2.193
N -0.119 -3.174 1.424
H -4.619 1.046 -2.597
N -2.510 0.671 -0.228
H -5.408 0.274 -1.228
H -0.748 -0.092 -0.996
H -2.642 1.623 0.067
O -2.981 -0.890 -1.778
C 3.304 -0.373 1.998
H -1.183 -4.323 2.753
C 2.107 -0.317 -0.041
C -3.291 0.145 -1.214
H 4.216 2.112 -2.409
H -4.626 1.851 -1.012
H 3.107 -0.528 -0.423
C -2.225 -1.483 1.625
H 1.167 0.570 -1.751
O 2.731 1.745 -1.091
C -1.175 0.139 -0.015
C 0.645 1.798 -0.040
H -3.089 -0.836 1.705
F 3.455 -1.692 2.008
S 1.281 -1.913 -0.363
F 4.406 0.144 1.454
H -0.059 0.824 1.578
N -2.241 -2.605 2.346
O 2.187 0.019 1.345
C -0.116 -2.039 0.728
C 1.624 0.919 -0.821
N -0.393 1.142 0.682
C -4.562 0.893 -1.523
Cl -0.067 2.961 -1.219
C 3.363 1.445 -2.322
C -1.180 -1.137 0.779
H 1.224 2.398 0.656

Rotational constants (GHz): 0.265, 0.185, 0.129